**Calculated torsional energies (gas phase, the rest relaxed at each angle, atoms numbered as in the SMILES, hydrogens last, from a machine-learned potential, ±0.4 kJ/mol)**

**CN(C)CCC#N**

C1-N2-C4-C5 angle (degrees): energy (kJ/mol)
0: 29.3
30: 14.8
60: 1.1
90: 2.5
120: 8.7
150: 1.7
180: 1.5
210: 1.7
240: 8.7
270: 2.5
300: 1.1
330: 14.8

**CCc1cccnc1CF**

C1-C2-C3-C4 angle (degrees): energy (kJ/mol)
0: 3.0
30: 4.1
60: 2.8
90: 0.7
120: 5.5
150: 14.5
180: 23.5
210: 14.5
240: 5.5
270: 0.7
300: 2.8
330: 4.1